## Tautomeric equilibria, calculated (isolated molecules, 298.15 K, machine-learned potential, ±0.4 kcal/mol)

tautomer A	tautomer B	ΔH (A to B) (kcal/mol)	ΔG (A to B) (kcal/mol)
NC1CC(CO)=C(O)O1	NC1CC(CO)C(=O)O1	-25.2	-24.1